# Conformers, calculated (isolated molecules, atoms numbered as in the SMILES, hydrogens last, ±0.4 kJ/mol)

## OCc1cc(O)ccn1

| conformer | shape | relative energy (kJ/mol) |
| --- | --- | --- |
| 1 | H10-O1-C2-C3 0°; O1-C2-C3-C4 -180°; C4-C5-O6-H14 0°; hydrogen bond O1-H···N9 1.97 Å | 0.0 |
| 2 | H10-O1-C2-C3 0°; O1-C2-C3-C4 180°; C4-C5-O6-H14 -180°; hydrogen bond O1-H···N9 1.97 Å | 0.4 |
| 3 | H10-O1-C2-C3 -179°; O1-C2-C3-C4 -1°; C4-C5-O6-H14 -1° | 6.9 |
| 4 | H10-O1-C2-C3 180°; O1-C2-C3-C4 0°; C4-C5-O6-H14 180° | 9.2 |

## OCc1cc(S)ccn1

| conformer | shape | relative energy (kJ/mol) |
| --- | --- | --- |
| 1 | H10-O1-C2-C3 -3°; O1-C2-C3-C4 -177°; C4-C5-S6-H14 -1°; hydrogen bond O1-H···N9 1.98 Å | 0.0 |
| 2 | H10-O1-C2-C3 0°; O1-C2-C3-C4 -180°; C4-C5-S6-H14 180°; hydrogen bond O1-H···N9 1.97 Å | 0.1 |
| 3 | H10-O1-C2-C3 179°; O1-C2-C3-C4 3°; C4-C5-S6-H14 1° | 7.0 |
| 4 | H10-O1-C2-C3 178°; O1-C2-C3-C4 1°; C4-C5-S6-H14 -179° | 7.8 |

## OCc1ccnc(Cc2ccccc2)c1

| conformer | shape | relative energy (kJ/mol) |
| --- | --- | --- |
| 1 | H16-O1-C2-C3 -62°; O1-C2-C3-C4 157°; N6-C7-C8-C9 -91°; C7-C8-C9-C10 68° | 0.0 |
| 2 | H16-O1-C2-C3 63°; O1-C2-C3-C4 -160°; N6-C7-C8-C9 87°; C7-C8-C9-C10 103° | 0.3 |
| 3 | H16-O1-C2-C3 180°; O1-C2-C3-C4 -179°; N6-C7-C8-C9 -91°; C7-C8-C9-C10 69° | 2.5 |
| 4 | H16-O1-C2-C3 179°; O1-C2-C3-C4 -3°; N6-C7-C8-C9 117°; C7-C8-C9-C10 -62° | 3.3 |

## OCc1ccnc(Cl)c1

| conformer | shape | relative energy (kJ/mol) |
| --- | --- | --- |
| 1 | H10-O1-C2-C3 -66°; O1-C2-C3-C4 160° | 0.0 |
| 2 | H10-O1-C2-C3 63°; O1-C2-C3-C4 36° | 0.0 |
| 3 | H10-O1-C2-C3 180°; O1-C2-C3-C4 180° | 1.0 |
| 4 | H10-O1-C2-C3 178°; O1-C2-C3-C4 -1° | 1.2 |

## OCc1ccnc(F)c1

| conformer | shape | relative energy (kJ/mol) |
| --- | --- | --- |
| 1 | H10-O1-C2-C3 65°; O1-C2-C3-C4 30° | 0.0 |
| 2 | H10-O1-C2-C3 -180°; O1-C2-C3-C4 -3° | 1.5 |

## OCc1ccnc(S)c1

| conformer | shape | relative energy (kJ/mol) |
| --- | --- | --- |
| 1 | H10-O1-C2-C3 65°; O1-C2-C3-C4 -158°; N6-C7-S8-H15 0° | 0.0 |
| 2 | H10-O1-C2-C3 -180°; O1-C2-C3-C4 -179°; N6-C7-S8-H15 -1° | 1.4 |
| 3 | H10-O1-C2-C3 -179°; O1-C2-C3-C4 2°; N6-C7-S8-H15 0° | 2.2 |